# Computed conformers of NC/C=C/n1ncc(/C(=N/O)NO)n1 (gas phase, atoms numbered as in the SMILES, hydrogens last, ±0.1 kcal/mol)

conformer: shape | energy above the lowest (kcal/mol)
1: H15-N1-C2-C3 -170°; N1-C2-C3-C4 7°; C3-C4-N5-N6 -1°; C7-C8-C9-N10 16°; C9-N10-O11-H22 178° | 0.00
2: H15-N1-C2-C3 -72°; N1-C2-C3-C4 -8°; C3-C4-N5-N6 -177°; C7-C8-C9-N10 17°; C9-N10-O11-H22 178°; hydrogen bond O13-H···N14 2.30 Å | 0.19
3: H15-N1-C2-C3 64°; N1-C2-C3-C4 118°; C3-C4-N5-N6 1°; C7-C8-C9-N10 -16°; C9-N10-O11-H22 -178° | 0.34
4: H15-N1-C2-C3 63°; N1-C2-C3-C4 116°; C3-C4-N5-N6 -179°; C7-C8-C9-N10 17°; C9-N10-O11-H22 178° | 0.42
5: H15-N1-C2-C3 60°; N1-C2-C3-C4 -1°; C3-C4-N5-N6 -180°; C7-C8-C9-N10 17°; C9-N10-O11-H22 178° | 0.52